## Computed conformers (isolated molecules, atoms numbered as in the SMILES, hydrogens last, ±0.4 kJ/mol)

### CC(C)C=C=Cc1ccc(F)cc1

conformer: shape | ΔE (kJ/mol)
- 1: C1-C2-C4-C5 1°; C5-C6-C7-C8 2° | 0.00
- 2: C1-C2-C4-C5 -6°; C5-C6-C7-C8 0° | 0.35
- 3: C1-C2-C4-C5 -4°; C5-C6-C7-C8 -4° | 0.35
- 4: C1-C2-C4-C5 122°; C5-C6-C7-C8 -180° | 1.58

### CC(=O)Oc1cscc1C(F)(F)F

- 1: C1-C2-O4-C5 -178°; C2-O4-C5-C6 4°; C8-C9-C10-F11 119° | 0.00
- 2: C1-C2-O4-C5 176°; C2-O4-C5-C6 114°; C8-C9-C10-F11 152° | 7.87
- 3: C1-C2-O4-C5 -1°; C2-O4-C5-C6 89°; C8-C9-C10-F11 -5° | 22.02

### C[Si](C)(C)CNC(=O)[C@@H](N)CF

- 1: C1-Si2-C5-N6 -178°; Si2-C5-N6-C7 96°; C5-N6-C7-O8 4°; N6-C7-C9-N10 -12°; C7-C9-N10-H26 161° | 0.00
- 2: C1-Si2-C5-N6 57°; Si2-C5-N6-C7 -95°; C5-N6-C7-O8 -5°; N6-C7-C9-N10 15°; C7-C9-N10-H26 -166° | 1.34
- 3: C1-Si2-C5-N6 -179°; Si2-C5-N6-C7 -94°; C5-N6-C7-O8 0°; N6-C7-C9-N10 -14°; C7-C9-N10-H26 160°; hydrogen bond N6-H···N10 2.16 Å | 1.35
- 4: C1-Si2-C5-N6 -56°; Si2-C5-N6-C7 96°; C5-N6-C7-O8 0°; N6-C7-C9-N10 20°; C7-C9-N10-H26 77° | 1.78

### Cc1ccc(CC(=C=O)CN)cc1

- 1: C4-C5-C6-C7 101°; C5-C6-C7-C8 120°; C6-C7-C10-N11 -60°; C7-C10-N11-H23 173° | 0.00
- 2: C4-C5-C6-C7 59°; C5-C6-C7-C8 -126°; C6-C7-C10-N11 58°; C7-C10-N11-H23 -65° | 0.82
- 3: C4-C5-C6-C7 110°; C5-C6-C7-C8 117°; C6-C7-C10-N11 77°; C7-C10-N11-H23 -56° | 0.94
- 4: C4-C5-C6-C7 107°; C5-C6-C7-C8 119°; C6-C7-C10-N11 78°; C7-C10-N11-H23 -58° | 1.05
- 5: C4-C5-C6-C7 108°; C5-C6-C7-C8 119°; C6-C7-C10-N11 90°; C7-C10-N11-H23 -176° | 6.18

### O=C(O)[C@@H]1CN(Br)CCO1

- 1: O1-C2-O3-H11 179°; O1-C2-C4-C5 -53°; C2 on C4 equatorial; Br7 on N6 equatorial; hydrogen bond O3-H···O10 1.91 Å | 0.00
- 2: O1-C2-O3-H11 -1°; O1-C2-C4-C5 126°; C2 on C4 axial; Br7 on N6 equatorial | 3.54
- 3: O1-C2-O3-H11 1°; O1-C2-C4-C5 -47°; C2 on C4 axial; Br7 on N6 equatorial | 6.61
- 4: O1-C2-O3-H11 0°; O1-C2-C4-C5 -28°; C2 on C4 equatorial; Br7 on N6 equatorial | 7.60
- 5: O1-C2-O3-H11 0°; O1-C2-C4-C5 114°; C2 on C4 equatorial; Br7 on N6 equatorial | 7.65

### C/N=C(/CCCl)c1cccs1

- 1: N2-C3-C4-C5 2°; C3-C4-C5-Cl6 180°; N2-C3-C7-C8 42° | 0.00
- 2: N2-C3-C4-C5 -122°; C3-C4-C5-Cl6 60°; N2-C3-C7-C8 52° | 2.40
- 3: N2-C3-C4-C5 49°; C3-C4-C5-Cl6 68°; N2-C3-C7-C8 42° | 3.94
- 4: N2-C3-C4-C5 -125°; C3-C4-C5-Cl6 60°; N2-C3-C7-C8 -118° | 5.34
- 5: N2-C3-C4-C5 -60°; C3-C4-C5-Cl6 -65°; N2-C3-C7-C8 38° | 6.07